Electron affinities of radicals, computed (isolated molecules, 298.15 K, ±3 kJ/mol)

radical	anion	electron affinity (kJ/mol)
[CH2]C(=O)Oc1coc(Cc2ccccc2)n1	[CH2-]C(=O)Oc1coc(Cc2ccccc2)n1	215.3